Computed proton affinities (isolated molecules, 298.15 K, ±2 kJ/mol)

CCC#CCOC(C)=O

ion formed: atom; proton affinity (kJ/mol)
- CCC#CCOC(C)=[OH+]: O; 846.2
- CCC#CC[OH+]C(C)=O: O; 763.1

CCC#CCS(C)(=O)=O

- CCC#CCS(C)(=O)=[OH+]: O; 816.3

CCC#CCS(C)=O

- CCC#CCS(C)=[OH+]: O; 890.8